Enthalpies of homolysis, calculated (isolated molecules, 298.15 K, some bonds left out, from a machine-learned potential, ±2 kJ/mol)

COC(=O)CC(=O)N(C)CC(C)C:

bond: radicals formed | enthalpy of homolysis (kJ/mol)
C-H: [CH2]C(C)CN(C)C(=O)CC(=O)OC + [H] | 427.9
C-O: C[O] + CC(C)CN(C)C(=O)C[C]=O | 424.9
C-H: [CH2]OC(=O)CC(=O)N(C)CC(C)C + [H] | 417.3
C-H: COC(=O)CC(=O)N(C)C[C](C)C + [H] | 405.1
C-H: COC(=O)CC(=O)N(C)[CH]C(C)C + [H] | 401.7
C-H: COC(=O)[CH]C(=O)N(C)CC(C)C + [H] | 395.2
C-H: [CH2]N(CC(C)C)C(=O)CC(=O)OC + [H] | 389.0
C-N: COC(=O)C[C]=O + C[N]CC(C)C | 386.0
C-N: C[N]C(=O)CC(=O)OC + [CH2]C(C)C | 384.2
C-N: COC(=O)CC(=O)[N]CC(C)C + [CH3] | 375.9
C-C: CO[C]=O + [CH2]C(=O)N(C)CC(C)C | 375.2
C-C: C[CH]CN(C)C(=O)CC(=O)OC + [CH3] | 370.6
C-O: [CH3] + CC(C)CN(C)C(=O)CC([O])=O | 368.9
C-C: [CH2]N(C)C(=O)CC(=O)OC + C[CH]C | 343.2
C-C: [CH2]C(=O)OC + CC(C)CN(C)[C]=O | 337.3

CC(C)(C)Cc1cccc(CC(=O)O)c1:

C-H: CC(C)(C)Cc1[c]c(CC(=O)O)ccc1 + [H] | 471.7
C-H: CC(C)(C)Cc1cc[c]c(CC(=O)O)c1 + [H] | 471.6
C-H: CC(C)(C)Cc1[c]ccc(CC(=O)O)c1 + [H] | 471.5
C-H: CC(C)(C)Cc1c[c]cc(CC(=O)O)c1 + [H] | 470.8
O-H: CC(C)(C)Cc1cccc(CC([O])=O)c1 + [H] | 454.6
C-O: CC(C)(C)Cc1cccc(C[C]=O)c1 + [OH] | 454.2
C-C: [CH2]C(C)(C)C + O=C(O)Cc1c[c]ccc1 | 435.2
C-H: [CH2]C(C)(C)Cc1cccc(CC(=O)O)c1 + [H] | 427.8
C-C: CC(C)(C)Cc1c[c]ccc1 + [CH2]C(=O)O | 410.7
C-H: CC(C)(C)[CH]c1cccc(CC(=O)O)c1 + [H] | 390.6
C-C: [CH3] + C[C](C)Cc1cccc(CC(=O)O)c1 | 365.8
C-H: CC(C)(C)Cc1cccc([CH]C(=O)O)c1 + [H] | 351.4
C-C: [CH2]c1cccc(CC(C)(C)C)c1 + O=[C]O | 334.1
C-C: C[C](C)C + [CH2]c1cccc(CC(=O)O)c1 | 315.6

CP(C)NCn1nccc1CC1CCCCCC2(C)CCCNC12:

C-H: CP(C)NCn1nc[c]c1CC1CCCCCC2(C)CCCNC12 + [H] | 506.0
C-H: CP(C)NCn1n[c]cc1CC1CCCCCC2(C)CCCNC12 + [H] | 492.1
C-C: CP(C)NCn1[c]ccn1 + [CH2]C1CCCCCC2(C)CCCNC12 | 461.6
C-H: CP(C)NCn1nccc1CC1CCCCCC2(C)[CH]CCNC12 + [H] | 417.0
C-H: CP(C)NCn1nccc1CC1CCCCCC2(C)C[CH]CNC12 + [H] | 416.0
C-H: [CH2]C12CCCCCC(Cc3ccnn3CNP(C)C)C1NCCC2 + [H] | 414.7
C-H: [CH2]P(C)NCn1nccc1CC1CCCCCC2(C)CCCNC12 + [H] | 414.0
C-H: CP(C)NCn1nccc1CC1C[CH]CCCC2(C)CCCNC12 + [H] | 405.6
C-H: CP(C)NCn1nccc1CC1CCC[CH]CC2(C)CCCNC12 + [H] | 403.3
N-H: CP(C)NCn1nccc1CC1CCCCCC2(C)CCC[N]C12 + [H] | 396.6
C-H: CP(C)NCn1nccc1CC1CCCC[CH]C2(C)CCCNC12 + [H] | 394.7
C-H: CP(C)NCn1nccc1CC1[CH]CCCCC2(C)CCCNC12 + [H] | 392.8
C-H: CP(C)NCn1nccc1CC1CCCCCC2(C)CCCN[C]12 + [H] | 390.0
C-H: CP(C)N[CH]n1nccc1CC1CCCCCC2(C)CCCNC12 + [H] | 389.8
C-H: CP(C)NCn1nccc1C[C]1CCCCCC2(C)CCCNC12 + [H] | 383.5
N-H: CP(C)[N]Cn1nccc1CC1CCCCCC2(C)CCCNC12 + [H] | 381.5
C-H: CP(C)NCn1nccc1[CH]C1CCCCCC2(C)CCCNC12 + [H] | 380.9
C-H: CP(C)NCn1nccc1CC1CCCCCC2(C)CC[CH]NC12 + [H] | 374.1
C-N: [CH2]NP(C)C + CC12CCCCCC(CC3=CC=N[N]3)C1NCCC2 | 366.6
C-C: CP(C)NCn1nccc1CC1CCCCC[C]2CCCNC21 + [CH3] | 341.4
N-P: C[P]C + CC12CCCCCC(Cc3ccnn3C[NH])C1NCCC2 | 335.4
C-N: CP(C)[NH] + [CH2]n1nccc1CC1CCCCCC2(C)CCCNC12 | 296.1
C-C: [CH2]c1ccnn1CNP(C)C + CC12CCCCC[CH]C1NCCC2 | 294.7
C-P: [CH3] + C[P]NCn1nccc1CC1CCCCCC2(C)CCCNC12 | 291.2

C#CC1CCCC(CC)N1:

C-H: [C]#CC1CCCC(CC)N1 + [H] | 551.9
C-C: [C]#C + CCC1CCC[CH]N1 | 490.2
C-H: C#CC1[CH]CCC(CC)N1 + [H] | 423.6
C-H: C#CC1CCCC(C[CH2])N1 + [H] | 423.4
C-H: C#CC1CC[CH]C(CC)N1 + [H] | 420.4
C-H: C#CC1C[CH]CC(CC)N1 + [H] | 415.8
C-H: C#CC1CCCC([CH]C)N1 + [H] | 414.3
N-H: C#CC1CCCC(CC)[N]1 + [H] | 403.5
C-H: C#CC1CCC[C](CC)N1 + [H] | 385.2
C-C: C#CC1CCCC([CH2])N1 + [CH3] | 377.8
C-C: C#CC1CCC[CH]N1 + [CH2]C | 348.1
C-H: C#C[C]1CCCC(CC)N1 + [H] | 339.0

CC(=O)NCC(=O)C(C)=O:

N-H: CC(=O)[N]CC(=O)C(C)=O + [H] | 453.5
C-H: [CH2]C(=O)NCC(=O)C(C)=O + [H] | 411.9
C-N: C[C]=O + CC(=O)C(=O)C[NH] | 405.1
C-H: [CH2]C(=O)C(=O)CNC(C)=O + [H] | 397.4
C-C: [CH3] + CC(=O)C(=O)CN[C]=O | 372.6
C-N: CC([NH])=O + [CH2]C(=O)C(C)=O | 369.8
C-C: CC(=O)NCC(=O)[C]=O + [CH3] | 359.1
C-H: CC(=O)N[CH]C(=O)C(C)=O + [H] | 325.3
C-C: [CH2]NC(C)=O + CC(=O)[C]=O | 324.5
C-C: CC(=O)NC[C]=O + C[C]=O | 313.0

COC1=CCCS1(=O)=O:

C-H: COC1=[C]CCS1(=O)=O + [H] | 473.1
C-O: C[O] + O=S1(=O)[C]=CCC1 | 431.9
C-H: [CH2]OC1=CCCS1(=O)=O + [H] | 416.6
C-H: COC1=CC[CH]S1(=O)=O + [H] | 415.2
C-H: COC1=C[CH]CS1(=O)=O + [H] | 353.6
C-O: [CH3] + [O]C1=CCCS1(=O)=O | 263.7

NCc1ncn[nH]1:

C-H: NCc1n[c]n[nH]1 + [H] | 495.5
N-H: NCC1=NC=N[N]1 + [H] | 451.1
C-C: [CH2]N + [c]1ncn[nH]1 | 440.9
N-H: [NH]Cc1ncn[nH]1 + [H] | 418.8
C-H: N[CH]c1ncn[nH]1 + [H] | 342.8
C-N: [NH2] + [CH2]c1ncn[nH]1 | 323.0

N#Cc1cocc1C=O:

C-C: [C]#N + O=Cc1[c]coc1 | 582.5
C-H: N#Cc1[c]occ1C=O + [H] | 509.5
C-H: N#Cc1co[c]c1C=O + [H] | 508.2
C-C: N#Cc1[c]coc1 + [CH]=O | 439.0
C-H: N#Cc1cocc1[C]=O + [H] | 380.7